Bond lengths and angles (computed, gas phase, atoms numbered as in the SMILES, hydrogens last)

N#Cc1ccc(/C=C/C=N/C=O)cc1:

bond: length (Å)
- N1#C2: 1.158
- C2-C3: 1.434
- C3:C4: 1.394
- C4:C5: 1.386
- C5:C6: 1.398
- C6-C7: 1.461
- C7=C8: 1.345
- C8-C9: 1.446
- C9=N10: 1.281
- N10-C11: 1.407
- C11=O12: 1.206
- C6:C13: 1.401
- C13:C14: 1.383
- C14:C3: 1.399

angle: value (degrees)
- N1-C2-C3: 179.9
- C2-C3-C4: 120.0
- C2-C3-C14: 119.9
- C4-C3-C14: 120.1
- C3-C4-C5: 119.5
- C4-C5-C6: 121.1
- C5-C6-C7: 118.7
- C5-C6-C13: 118.7
- C7-C6-C13: 122.7
- C6-C7-C8: 126.6
- C7-C8-C9: 120.8
- C8-C9-N10: 121.4
- C9-N10-C11: 115.8
- N10-C11-O12: 124.7

N#Cc1ccc(/C=C/C=N\C=O)cc1:

bond: length (Å)
- N1#C2: 1.158
- C2-C3: 1.434
- C3:C4: 1.399
- C4:C5: 1.383
- C5:C6: 1.401
- C6-C7: 1.461
- C7=C8: 1.344
- C8-C9: 1.454
- C9=N10: 1.278
- N10-C11: 1.396
- C11=O12: 1.207
- C6:C13: 1.398
- C13:C14: 1.386
- C14:C3: 1.394

angle: value (degrees)
- N1-C2-C3: 179.9
- C2-C3-C4: 119.9
- C2-C3-C14: 119.9
- C4-C3-C14: 120.1
- C3-C4-C5: 119.9
- C4-C5-C6: 120.7
- C5-C6-C7: 122.6
- C5-C6-C13: 118.7
- C7-C6-C13: 118.7
- C6-C7-C8: 126.5
- C7-C8-C9: 120.0
- C8-C9-N10: 127.0
- C9-N10-C11: 121.3
- N10-C11-O12: 125.0